## Conformers, computed (isolated molecules, atoms numbered as in the SMILES, hydrogens last, machine-learned potential, ±0.1 kcal/mol)

### c1ccc(O[C@@H]2OCCCCS2)cc1

| conformer | shape | energy above the lowest (kcal/mol) |
| --- | --- | --- |
| 1 | C3-C4-O5-C6 -167°; C4-O5-C6-O7 -75° | 0.00 |
| 2 | C3-C4-O5-C6 163°; C4-O5-C6-O7 -149° | 1.59 |
| 3 | C3-C4-O5-C6 -165°; C4-O5-C6-O7 -76° | 2.47 |
| 4 | C3-C4-O5-C6 9°; C4-O5-C6-O7 -71° | 2.60 |
| 5 | C3-C4-O5-C6 -89°; C4-O5-C6-O7 50° | 3.37 |

### c1ccc(OC[C@@]23CCCCC[C@@H]2CSCC3)nc1

| conformer | shape | energy above the lowest (kcal/mol) |
| --- | --- | --- |
| 1 | C3-C4-O5-C6 178°; C4-O5-C6-C7 -180°; O5-C6-C7-C8 64°; C6 on C7 axial; C8 on C7 equatorial; C12 on C13 axial | 0.00 |
| 2 | C3-C4-O5-C6 -180°; C4-O5-C6-C7 180°; O5-C6-C7-C8 -62°; C6 on C7 axial; C8 on C7 equatorial; C12 on C13 axial | 0.48 |
| 3 | C3-C4-O5-C6 -176°; C4-O5-C6-C7 108°; O5-C6-C7-C8 -64°; C6 on C7 axial; C8 on C7 equatorial; C12 on C13 axial | 1.33 |

### c1ccc(OC[C@@]23CCCCC[C@H]2CSCC3)nc1

| conformer | shape | energy above the lowest (kcal/mol) |
| --- | --- | --- |
| 1 | C3-C4-O5-C6 180°; C4-O5-C6-C7 178°; O5-C6-C7-C8 -64°; C6 on C7 axial; C8 on C7 equatorial; C12 on C13 equatorial | 0.00 |
| 2 | C3-C4-O5-C6 179°; C4-O5-C6-C7 -179°; O5-C6-C7-C8 52°; C6 on C7 axial; C8 on C7 equatorial; C12 on C13 equatorial | 0.05 |
| 3 | C3-C4-O5-C6 180°; C4-O5-C6-C7 -178°; O5-C6-C7-C8 173°; C6 on C7 axial; C8 on C7 equatorial; C12 on C13 equatorial | 0.76 |
| 4 | C3-C4-O5-C6 179°; C4-O5-C6-C7 -178°; O5-C6-C7-C8 58°; C6 on C7 axial; C8 on C7 equatorial; C12 on C13 equatorial | 1.08 |
| 5 | C3-C4-O5-C6 178°; C4-O5-C6-C7 -178°; O5-C6-C7-C8 -174°; C6 on C7 axial; C8 on C7 equatorial; C12 on C13 equatorial | 1.13 |

### c1ccc(OC[C@@H]2C[C@H]3CCCCCC[C@@H]32)cc1

| conformer | shape | energy above the lowest (kcal/mol) |
| --- | --- | --- |
| 1 | C3-C4-O5-C6 179°; C4-O5-C6-C7 180°; O5-C6-C7-C8 175° | 0.00 |
| 2 | C3-C4-O5-C6 1°; C4-O5-C6-C7 -179°; O5-C6-C7-C8 44° | 0.02 |
| 3 | C3-C4-O5-C6 -176°; C4-O5-C6-C7 174°; O5-C6-C7-C8 43° | 0.03 |
| 4 | C3-C4-O5-C6 1°; C4-O5-C6-C7 179°; O5-C6-C7-C8 -72° | 0.31 |
| 5 | C3-C4-O5-C6 179°; C4-O5-C6-C7 -180°; O5-C6-C7-C8 -73° | 0.33 |